Geometry, calculated (gas phase, Å, at the energy minimum)

O=C(O)c1ncc(S)cn1, C5H4N2O2S:

14
O=C(O)c1ncc(S)cn1
O -2.528 0.043 2.270
N -0.012 -1.186 0.133
C -1.798 -0.696 1.680
H 1.525 -1.581 -1.184
O -1.822 -2.026 1.832
C 0.922 -0.803 -0.734
C 1.117 0.539 -1.050
H 2.137 2.302 -2.140
C -0.753 -0.228 0.690
S 2.367 0.986 -2.193
N -0.656 1.077 0.459
H -1.136 -2.391 1.250
C 0.276 1.451 -0.410
H 0.359 2.514 -0.604

Rotational constants (GHz): 3.968, 0.594, 0.517

O=Cc1cnc(Br)nc1, C5H3BrN2O:

12
O=Cc1cnc(Br)nc1
N -0.716 -1.247 1.181
H 0.304 0.316 -2.136
N -0.583 -1.293 -1.207
O 1.202 2.503 1.023
C -0.912 -1.783 -0.021
H 0.068 0.403 2.144
C 0.962 1.882 0.015
H 1.239 2.277 -0.978
C 0.025 -0.105 -1.177
C 0.291 0.567 0.007
C -0.109 -0.064 1.184
Br -1.771 -3.455 -0.036

Rotational constants (GHz): 5.370, 0.490, 0.449

O=Cc1cnc(Cc2ccccc2)nc1, C12H10N2O:

25
O=Cc1cnc(Cc2ccccc2)nc1
C 2.676 0.692 -0.050
C 1.197 2.535 -0.002
C -2.786 -2.347 -1.108
N 1.816 -0.030 0.657
H 0.920 3.555 -0.246
H -1.278 -3.874 -1.042
C -3.187 -1.109 -0.617
C 0.667 0.576 1.003
C -1.595 -2.912 -0.665
H -2.710 0.524 0.695
C -1.209 -1.004 0.767
H -3.398 -2.869 -1.829
H 3.042 3.843 -1.429
N 0.317 1.832 0.709
H 3.608 0.224 -0.338
H 0.121 -2.677 0.607
H -0.943 0.399 2.367
C 3.363 2.810 -1.210
O 4.426 2.391 -1.607
H 0.202 -0.962 2.381
H -4.113 -0.666 -0.955
C 2.411 2.010 -0.419
C -0.334 -0.258 1.749
C -2.401 -0.441 0.315
C -0.809 -2.242 0.266

Rotational constants (GHz): 1.434, 0.296, 0.288